**Binding of pairs of molecules (computed, gas phase, best geometry found, against the relaxed molecules far apart, from a machine-learned potential, ±0.4 kJ/mol)**

pair: energy gained on contact (kJ/mol); closest contact
BCC(C)(C)C with Br: 12.0; H···H 2.98 Å
CO with C1=CCC=C1: 18.4; H···C 2.40 Å
C=C(C)S with Cc1ccccc1: 19.5; H···H 2.76 Å
P/C=C/Br with NC=O: 23.6; H···O 2.46 Å